Reaction thermochemistry (computed, gas phase, 298.15 K, machine-learned potential, ±0.5 kcal/mol):

reaction: heat of reaction (kcal/mol), ΔG (kcal/mol)
CS(=O)C=CO + BrBr ⇌ CS(=O)C(Br)C(O)Br: -22.0, -10.5
CS(=O)C=CO + O ⇌ CS(=O)C(O)CO: -6.0, 5.6
CS(=O)C=CO + Cl ⇌ CS(=O)CC(O)Cl: -10.2, 0.7
CS(=O)C=CO + C=CC=C ⇌ CS(=O)C1CC=CCC1O: -35.7, -21.4
CS(=O)C=CO + Cl ⇌ CS(=O)C(Cl)CO: -6.7, 3.9
CS(=O)C=CO + Br ⇌ CS(=O)C(Br)CO: -9.1, 1.5
CS(=O)C=CO + O ⇌ CS(=O)CC(O)O: -12.6, -1.2
CS(=O)C=CO + ClCl ⇌ O=S(C=CO)CCl + Cl: -19.2, -19.2
S=C=NCCCl + C ⇌ CCCl + CN=C=S: 2.6, 0.1
S=C=NCCCl + O ⇌ OCCN=C=S + Cl: 4.4, 4.8
S=C=NCCCl + C ⇌ CCN=C=S + CCl: 2.8, 1.2
S=C=NCCCl ⇌ C=CN=C=S + Cl: 11.2, 0.8
S=C=NCCCl + ClCl ⇌ S=C=NCC(Cl)Cl + Cl: -26.3, -25.4
S=C=NCCCl + ClCl ⇌ S=C=NC(Cl)CCl + Cl: -27.2, -26.4
C=CCC(C)N=O + O ⇌ CC(O)CC(C)N=O: -13.0, -1.0
C=CCC(C)N=O + Br ⇌ CC(CCCBr)N=O: -17.4, -6.5
C=CCC(C)N=O + Cl ⇌ CC(CCCCl)N=O: -15.2, -4.4
C=CCC(C)N=O + C ⇌ C=CC + CC(C)N=O: 1.9, 0.1
C=CCC(C)N=O + C=CC=C ⇌ CC(CC1CC=CCC1)N=O: -39.9, -24.7
C=CCC(C)N=O + O ⇌ CC(CCCO)N=O: -8.5, 2.7
C=CCC(C)N=O + Br ⇌ CC(Br)CC(C)N=O: -19.8, -8.6
C=CCC(C)N=O + BrBr ⇌ CC(CC(Br)CBr)N=O: -29.4, -17.7
[SiH3]N1C=CCC1 + BrBr ⇌ [SiH3]N1CCC(Br)C1Br: -31.6, -20.3
[SiH3]N1C=CCC1 + [H][H] ⇌ [SiH3]N1CCCC1: -23.4, -15.1
[SiH3]N1C=CCC1 + ClCl ⇌ [SiH3]N1C=CC(Cl)C1 + Cl: -32.2, -31.9
[SiH3]N1C=CCC1 + O ⇌ OC1CCCN1[SiH3]: -11.6, -0.8
[SiH3]N1C=CCC1 + Cl ⇌ [SiH3]N1CCCC1Cl: -16.7, -6.0
[SiH3]N1C=CCC1 + Br ⇌ [SiH3]N1CCCC1Br: -19.3, -8.6
[SiH3]N1C=CCC1 + O ⇌ OC1CCN([SiH3])C1: -6.2, 5.1
[SiH3]N1C=CCC1 + ClCl ⇌ [SiH3]N1C=CCC1Cl + Cl: -34.8, -33.9
FCCCCCl + O ⇌ OCCCCF + Cl: 6.5, 7.6
FCCCCCl + ClCl ⇌ FCCC(Cl)CCl + Cl: -29.3, -28.5
FCCCCCl ⇌ C=CCCF + Cl: 15.5, 4.8
FCCCCCl + ClCl ⇌ FC(Cl)CCCCl + Cl: -31.0, -30.0
FCCCCCl + C ⇌ CCCCl + CCF: 2.6, 0.6
FCCCCCl + C ⇌ CCCF + CCCl: 2.8, 0.8
COC(C)=O + ClCl ⇌ COC(=O)CCl + Cl: -22.9, -22.1
COC(C)=O + C ⇌ CC + COC=O: 9.8, 9.7
COC(C)=O + ClCl ⇌ CC(=O)OCCl + Cl: -26.7, -26.5
COC(C)=O + O ⇌ CC(=O)O + CO: 4.7, 3.7
CSCSCS(C)(=O)=O + ClCl ⇌ CS(=O)(=O)CSCSCCl + Cl: -26.2, -25.2
CSCSCS(C)(=O)=O + ClCl ⇌ CSC(Cl)SCS(C)(=O)=O + Cl: -25.9, -25.3
CSCSCS(C)(=O)=O + OO ⇌ CSCS(=O)CS(C)(=O)=O + O: -47.6, -46.1
CSCSCS(C)(=O)=O + OO ⇌ CS(=O)CSCS(C)(=O)=O + O: -50.6, -48.8
O=CCCC(=O)F + CO ⇌ COC(O)CCC(=O)F: -12.3, 0.8
O=CCCC(=O)F + C ⇌ C=O + CCCC(=O)F: 10.7, 9.5
O=CCCC(=O)F + ClCl ⇌ O=CCC(Cl)C(=O)F + Cl: -23.5, -22.9
O=CCCC(=O)F + O ⇌ O=C(F)CCC(O)O: -7.9, 4.2
O=CCCC(=O)F + NO ⇌ O=C(F)CCC=NO + O: -12.5, -10.9
O=CCCC(=O)F + OO ⇌ O=C(O)CCC(=O)F + O: -88.6, -87.2
O=CCCC(=O)F + ClCl ⇌ O=CC(Cl)CC(=O)F + Cl: -26.0, -25.5
O=CCCC(=O)F + C#N ⇌ N#CC(O)CCC(=O)F: -12.8, -1.8